Bonds broken and formed (calculated, isolated molecules, 298.15 K, bond dissociation enthalpies in kJ/mol, machine-learned potential, ±2 kJ/mol)

CS(=O)(=O)COC(=O)NCN + [H][H] (hydrogen) -> CS(=O)(=O)COC=O + NCN; broken C-N in CS(=O)(=O)COC(=O)NCN 438, H-H in [H][H] (hydrogen) 435; formed C-H in CS(=O)(=O)COC=O 417, N-H in NCN 418; ΔH 873 - 835 = 38 kJ/mol

CSCNC(=O)OCC(C)C + S (hydrogen sulfide) -> CC(C)COC(=O)NCS + CS (methanethiol); broken C-S in CSCNC(=O)OCC(C)C 285, S-H in S (hydrogen sulfide) 380; formed C-S in CC(C)COC(=O)NCS 291, S-H in CS (methanethiol) 360; ΔH 665 - 651 = 14 kJ/mol

CSCNC(=O)OCC=O + Cl (hydrogen chloride) -> O=CCOC(=O)NCCl + CS (methanethiol); broken C-S in CSCNC(=O)OCC=O 290, Cl-H in Cl (hydrogen chloride) 431; formed C-Cl in O=CCOC(=O)NCCl 331, S-H in CS (methanethiol) 360; ΔH 721 - 691 = 30 kJ/mol